**Reaction energies, calculated (gas phase, 298.15 K, ±0.5 to 1.1 kcal/mol)**

reaction: type; ΔH (kcal/mol); ΔG (kcal/mol)
- CC(=O)OC1CC(Br)C(=O)O1 + Cl ⇌ CC(=O)OC1CC(Cl)C(=O)O1 + Br: exchange of bromine for chlorine; 2.1; 2.0
- CC(=O)OC1CC(Br)C(=O)O1 + ClCl ⇌ CC(=O)OC1OC(=O)C(Br)C1Cl + Cl: chlorination of a saturated carbon; -26.2; -25.4
- CC(=O)OC1CC(Br)C(=O)O1 + ClCl ⇌ CC(=O)OC1(Cl)CC(Br)C(=O)O1 + Cl: chlorination of a saturated carbon; -26.5; -25.6
- CC(=O)OC1CC(Br)C(=O)O1 + C ⇌ CC + O=COC1CC(Br)C(=O)O1: exchange of groups with methane; 10.8; 10.4
- CC(=O)OC1CC(Br)C(=O)O1 ⇌ CC(=O)OC1C=CC(=O)O1 + Br: loss of hydrogen bromide; 12.1; 1.2
- CC(=O)OC1CC(Br)C(=O)O1 + O ⇌ CC(=O)O + O=C1OC(O)CC1Br: hydrolysis of the C(=O)-O bond; -0.4; -1.9
- CC(=O)OC1CC(Br)C(=O)O1 + N ⇌ CC(=O)OC1CC(N)C(=O)O1 + Br: exchange of bromine for amino; -0.2; 0.3
- ON=CCB(O)O + [H][H] ⇌ ONCCB(O)O: hydrogenation of the C=N bond; -13.2; -4.7
- ON=CCB(O)O + C ⇌ CB(O)O + CC=NO: exchange of groups with methane; 4.8; 1.4
- ON=CCB(O)O + C ⇌ C=NO + CCB(O)O: exchange of groups with methane; 11.9; 9.1
- ON=CCB(O)O + ClCl ⇌ ON=CC(Cl)B(O)O + Cl: chlorination of a saturated carbon; -25.0; -24.3
- O=C(O)Cc1ccc(C(F)(F)F)cc1 + ClCl ⇌ O=C(O)Cc1ccc(C(F)(F)F)c(Cl)c1 + Cl: chlorination of the aromatic ring; -25.9; -25.1
- O=C(O)Cc1ccc(C(F)(F)F)cc1 + O[N+](=O)[O-] ⇌ O=C(O)Cc1ccc(C(F)(F)F)c([N+](=O)[O-])c1 + O: nitration of the aromatic ring with nitric acid; -21.9; -20.0
- O=C(O)Cc1ccc(C(F)(F)F)cc1 + ClCl ⇌ O=C(O)C(Cl)c1ccc(C(F)(F)F)cc1 + Cl: chlorination of a saturated carbon; -24.4; -23.6
- O=C(O)Cc1ccc(C(F)(F)F)cc1 + C ⇌ CC(=O)O + Cc1ccc(C(F)(F)F)cc1: exchange of groups with methane; 0.3; -3.0
- O=C(O)Cc1ccc(C(F)(F)F)cc1 ⇌ Cc1ccc(C(F)(F)F)cc1 + O=C=O: loss of carbon dioxide; -8.8; -20.1
- O=C(O)Cc1ccc(C(F)(F)F)cc1 + CN ⇌ CNC(=O)Cc1ccc(C(F)(F)F)cc1 + O: condensation of the acid with methylamine; -7.9; -7.2
- O=C(O)Cc1ccc(C(F)(F)F)cc1 + O[N+](=O)[O-] ⇌ O=C(O)Cc1ccc(C(F)(F)F)cc1[N+](=O)[O-] + O: nitration of the aromatic ring with nitric acid; -27.4; -25.3
- O=C(O)Cc1ccc(C(F)(F)F)cc1 + CO ⇌ COC(=O)Cc1ccc(C(F)(F)F)cc1 + O: esterification with methanol; -5.3; -3.9
- CS(=O)(=O)CC(=O)C=CCC(N)=O + O ⇌ CS(=O)(=O)CC(=O)C(O)CCC(N)=O: addition of water to the C=C bond; -10.5; 1.5
- CS(=O)(=O)CC(=O)C=CCC(N)=O + O ⇌ CS(=O)(=O)CC(=O)CC(O)CC(N)=O: addition of water to the C=C bond; -9.4; 1.5
- CS(=O)(=O)CC(=O)C=CCC(N)=O + CN ⇌ CN=C(C=CCC(N)=O)CS(C)(=O)=O + O: imine formation with methylamine; -1.0; 0.8
- CS(=O)(=O)CC(=O)C=CCC(N)=O + Cl ⇌ CS(=O)(=O)CC(=O)CC(Cl)CC(N)=O: addition of hydrogen chloride to the C=C bond; -10.2; 1.1
- CS(=O)(=O)CC(=O)C=CCC(N)=O + O ⇌ CS(=O)(=O)CC(=O)C=CCC(=O)O + N: hydrolysis of the C(=O)-N bond; 4.0; 3.4
- CS(=O)(=O)CC(=O)C=CCC(N)=O + Br ⇌ CS(=O)(=O)CC(=O)CC(Br)CC(N)=O: addition of hydrogen bromide to the C=C bond; -13.1; -2.1
- CS(=O)(=O)CC(=O)C=CCC(N)=O + ClCl ⇌ CS(=O)(=O)CC(=O)C=CC(Cl)C(N)=O + Cl: chlorination of a saturated carbon; -23.4; -23.2
- CS(=O)(=O)CC(=O)C=CCC(N)=O + [H][H] ⇌ CS(=O)(=O)CC(O)C=CCC(N)=O: hydrogenation of the C=O bond; -14.2; -5.3
- C=C(COC=CCCl)[N+](=O)[O-] + Cl ⇌ C=C(COCC(Cl)CCl)[N+](=O)[O-]: addition of hydrogen chloride to the C=C bond; -12.1; -1.0
- C=C(COC=CCCl)[N+](=O)[O-] + C=CC=C ⇌ O=[N+]([O-])C1(COC=CCCl)CC=CCC1: Diels-Alder reaction with 1,3-butadiene; -43.9; -28.6
- C=C(COC=CCCl)[N+](=O)[O-] + Br ⇌ C=C(COCC(Br)CCl)[N+](=O)[O-]: addition of hydrogen bromide to the C=C bond; -14.3; -3.1
- C=C(COC=CCCl)[N+](=O)[O-] + ClCl ⇌ C=C(COC=CC(Cl)Cl)[N+](=O)[O-] + Cl: chlorination of a saturated carbon; -25.8; -24.9
- C=C(COC=CCCl)[N+](=O)[O-] + O ⇌ C=C(COC(O)CCCl)[N+](=O)[O-]: addition of water to the C=C bond; -16.2; -4.3
- C=C(COC=CCCl)[N+](=O)[O-] + [H][H] ⇌ C=C(COCCCCl)[N+](=O)[O-]: hydrogenation of the C=C bond; -27.6; -18.8
- C=C(COC=CCCl)[N+](=O)[O-] + BrBr ⇌ C=C(COC(Br)C(Br)CCl)[N+](=O)[O-]: addition of bromine to the C=C bond; -27.0; -14.9
- C=C(COC=CCCl)[N+](=O)[O-] + O ⇌ C=C(COC=CCO)[N+](=O)[O-] + Cl: exchange of chlorine for hydroxyl; 5.6; 6.0
- C#CCC(=O)c1cccc(Cc2ccccc2)c1 + CO ⇌ C#CCC(O)(OC)c1cccc(Cc2ccccc2)c1: addition of methanol to the carbonyl group; -9.3; 3.8
- C#CCC(=O)c1cccc(Cc2ccccc2)c1 + ClCl ⇌ C#CC(Cl)C(=O)c1cccc(Cc2ccccc2)c1 + Cl: chlorination of a saturated carbon; -24.2; -23.4
- C#CCC(=O)c1cccc(Cc2ccccc2)c1 + C#N ⇌ C#CCC(O)(C#N)c1cccc(Cc2ccccc2)c1: addition of hydrogen cyanide to the carbonyl group; -9.0; 2.4
- C#CCC(=O)c1cccc(Cc2ccccc2)c1 + O[N+](=O)[O-] ⇌ C#CCC(=O)c1cccc(Cc2cccc([N+](=O)[O-])c2)c1 + O: nitration of the aromatic ring with nitric acid; -30.1; -28.3
- C#CCC(=O)c1cccc(Cc2ccccc2)c1 + [H][H] ⇌ C=CCC(=O)c1cccc(Cc2ccccc2)c1: hydrogenation of the C#C bond to C=C; -40.6; -32.1
- C#CCC(=O)c1cccc(Cc2ccccc2)c1 + ClCl ⇌ C#CCC(=O)c1cccc(C(Cl)c2ccccc2)c1 + Cl: chlorination of a saturated carbon; -27.9; -27.2
- C#CCC(=O)c1cccc(Cc2ccccc2)c1 + C ⇌ C#CC + CC(=O)c1cccc(Cc2ccccc2)c1: exchange of groups with methane; 0.3; -1.5
- C#CCC(=O)c1cccc(Cc2ccccc2)c1 + O ⇌ C#CCC(O)(O)c1cccc(Cc2ccccc2)c1: hydration of the carbonyl group; -4.7; 6.9
- CC(O)(O)C1CO1 + O ⇌ CC(O)(O)C(O)CO: opening of the epoxide with water; -25.3; -14.0
- CC(O)(O)C1CO1 + ClCl ⇌ OC(O)(CCl)C1CO1 + Cl: chlorination of a saturated carbon; -26.6; -26.0
- CC(O)(O)C1CO1 ⇌ C=C(O)C1CO1 + O: loss of water; 17.0; 5.7
- CC(O)(O)C1CO1 ⇌ CC(O)=C1CO1 + O: loss of water; 28.6; 16.3
- CC(O)(O)C1CO1 + ClCl ⇌ CC(O)(O)C1OC1Cl + Cl: chlorination of a saturated carbon; -30.0; -29.6
- CC(O)(O)C1CO1 + C ⇌ CC + OC(O)C1CO1: exchange of groups with methane; 8.7; 7.6
- CC(C)c1ncc(C(F)(F)F)cn1 + ClCl ⇌ CC(CCl)c1ncc(C(F)(F)F)cn1 + Cl: chlorination of a saturated carbon; -28.6; -27.8
- CC(C)c1ncc(C(F)(F)F)cn1 + C ⇌ Cc1cnc(C(C)C)nc1 + FC(F)F: exchange of groups with methane; 3.0; 0.6
- CC(C)c1ncc(C(F)(F)F)cn1 + ClCl ⇌ CC(C)(Cl)c1ncc(C(F)(F)F)cn1 + Cl: chlorination of a saturated carbon; -29.5; -28.3
- CC(C)c1ncc(C(F)(F)F)cn1 + O[N+](=O)[O-] ⇌ CC(C)c1ncc(C(F)(F)F)c([N+](=O)[O-])n1 + O: nitration of the aromatic ring with nitric acid; -21.5; -20.0
- CC(C)c1ncc(C(F)(F)F)cn1 + ClCl ⇌ CC(C)c1ncc(C(F)(F)F)c(Cl)n1 + Cl: chlorination of the aromatic ring; -28.7; -27.9
- CC(C)c1ncc(C(F)(F)F)cn1 + C ⇌ CC + CCc1ncc(C(F)(F)F)cn1: exchange of groups with methane; 4.2; 3.0
- C[Si](C)(C)CC(=O)OCBr + O ⇌ C[Si](C)(C)CC(=O)O + OCBr: hydrolysis of the C(=O)-O bond; 2.2; 0.1
- C[Si](C)(C)CC(=O)OCBr + N ⇌ C[Si](C)(C)CC(=O)OCN + Br: exchange of bromine for amino; -2.5; -2.0
- C[Si](C)(C)CC(=O)OCBr + Cl ⇌ C[Si](C)(C)CC(=O)OCCl + Br: exchange of bromine for chlorine; 1.7; 1.4
- C[Si](C)(C)CC(=O)OCBr + ClCl ⇌ C[Si](C)(C)CC(=O)OC(Cl)Br + Cl: chlorination of a saturated carbon; -25.1; -24.4
- C[Si](C)(C)CC(=O)OCBr + C ⇌ CC(=O)OCBr + C[Si](C)(C)C: exchange of groups with methane; 6.7; 4.3
- C[Si](C)(C)CC(=O)OCBr + C ⇌ CC[Si](C)(C)C + O=COCBr: exchange of groups with methane; 17.7; 14.3
- C[Si](C)(C)CC(=O)OCBr + ClCl ⇌ C[Si](C)(CCl)CC(=O)OCBr + Cl: chlorination of a saturated carbon; -25.8; -24.9
- C(=NC1CCC1)C1CCCSCCC1 + C ⇌ C=NC1CCC1 + CC1CCCSCCC1: exchange of groups with methane; 7.9; 5.9
- C(=NC1CCC1)C1CCCSCCC1 + OO ⇌ O=S1CCCC(C=NC2CCC2)CCC1 + O: oxidation of the sulfur atom with hydrogen peroxide; -52.1; -50.7
- C(=NC1CCC1)C1CCCSCCC1 + [H][H] ⇌ CCC(C)N=CC1CCCSCCC1: opening of the four-membered ring with hydrogen; -36.1; -28.5
- C(=NC1CCC1)C1CCCSCCC1 + ClCl ⇌ ClC1(N=CC2CCCSCCC2)CCC1 + Cl: chlorination of a saturated carbon; -34.5; -33.3
- C(=NC1CCC1)C1CCCSCCC1 + [H][H] ⇌ CCCCN=CC1CCCSCCC1: opening of the four-membered ring with hydrogen; -32.9; -25.7
- C(=NC1CCC1)C1CCCSCCC1 + [H][H] ⇌ C1CSCCCC(CNC2CCC2)C1: hydrogenation of the C=N bond; -19.4; -10.3
- C(=NC1CCC1)C1CCCSCCC1 + ClCl ⇌ ClC1CCSCCCC1C=NC1CCC1 + Cl: chlorination of a saturated carbon; -31.5; -30.7
- COCS(=O)(=O)NCC(C)(C)C + ClCl ⇌ COCS(=O)(=O)NC(Cl)C(C)(C)C + Cl: chlorination of a saturated carbon; -31.9; -30.8
- COCS(=O)(=O)NCC(C)(C)C + C ⇌ CC(C)(C)C + CNS(=O)(=O)COC: exchange of groups with methane; 4.9; 3.6
- COCS(=O)(=O)NCC(C)(C)C + C ⇌ CC(C)C + CCNS(=O)(=O)COC: exchange of groups with methane; 5.8; 3.3
- COCS(=O)(=O)NCC(C)(C)C + ClCl ⇌ COCS(=O)(=O)NCC(C)(C)CCl + Cl: chlorination of a saturated carbon; -27.5; -27.0